Reaction enthalpies from bond strengths, calculated (isolated molecules, 298.15 K, bond dissociation enthalpies in kJ/mol, machine-learned potential, ±2 kJ/mol)

ON=CCc1nnon1 + hydrogen chloride, Cl → ClCc1nnon1 + C=NO; broken C-C in ON=CCc1nnon1 363, Cl-H in hydrogen chloride, Cl 431; formed C-Cl in ClCc1nnon1 298, C-H in C=NO 440; ΔH 794 - 738 = 56 kJ/mol

ON=COC1CCC1 + hydrogen, [H][H] → C=NO + hydroxycyclobutane, OC1CCC1; broken C-O in ON=COC1CCC1 406, H-H in hydrogen, [H][H] 435; formed C-H in C=NO 440, O-H in hydroxycyclobutane, OC1CCC1 434; ΔH 841 - 874 = -33 kJ/mol

ON=COCCc1nncs1 + hydrogen chloride, Cl → ON=COC(Cl)Cc1nncs1 + hydrogen, [H][H]; broken C-H in ON=COCCc1nncs1 413, Cl-H in hydrogen chloride, Cl 431; formed C-Cl in ON=COC(Cl)Cc1nncs1 344, H-H in hydrogen, [H][H] 435; ΔH 844 - 779 = 65 kJ/mol